Conformers (calculated, isolated molecules, atoms numbered as in the SMILES, hydrogens last, ±0.1 kcal/mol)

CO[C@@H]1COC[C@H](NN)C1

| conformer | shape | relative energy (kcal/mol) |
| --- | --- | --- |
| 1 | C1-O2-C3-C4 -68°; C6-C7-N8-N9 -172°; C7-N8-N9-H21 91°; O2 on C3 axial; N8 on C7 axial | 0.00 |
| 2 | C1-O2-C3-C4 -155°; C6-C7-N8-N9 -171°; C7-N8-N9-H21 96°; O2 on C3 axial; N8 on C7 axial | 1.08 |
| 3 | C1-O2-C3-C4 -164°; C6-C7-N8-N9 77°; C7-N8-N9-H21 29°; O2 on C3 equatorial; N8 on C7 equatorial | 1.38 |
| 4 | C1-O2-C3-C4 -76°; C6-C7-N8-N9 78°; C7-N8-N9-H21 30°; O2 on C3 equatorial; N8 on C7 equatorial | 1.44 |
| 5 | C1-O2-C3-C4 -165°; C6-C7-N8-N9 175°; C7-N8-N9-H21 -152°; O2 on C3 equatorial; N8 on C7 equatorial | 2.45 |

COCC(=N)CB(O)O

| conformer | shape | relative energy (kcal/mol) |
| --- | --- | --- |
| 1 | C1-O2-C3-C4 180°; O2-C3-C4-N5 -2°; C3-C4-C6-B7 170°; C4-C6-B7-O8 7°; C6-B7-O8-H18 -1°; hydrogen bond N5-H···O2 2.14 Å; hydrogen bond O8-H···N5 1.84 Å | 0.00 |
| 2 | C1-O2-C3-C4 179°; O2-C3-C4-N5 -2°; C3-C4-C6-B7 165°; C4-C6-B7-O8 10°; C6-B7-O8-H18 -1°; hydrogen bond N5-H···O2 2.14 Å; hydrogen bond O8-H···N5 1.85 Å | 3.39 |
| 3 | C1-O2-C3-C4 65°; O2-C3-C4-N5 -132°; C3-C4-C6-B7 -152°; C4-C6-B7-O8 -19°; C6-B7-O8-H18 1°; hydrogen bond O8-H···N5 1.89 Å | 5.82 |
| 4 | C1-O2-C3-C4 -177°; O2-C3-C4-N5 -138°; C3-C4-C6-B7 172°; C4-C6-B7-O8 4°; C6-B7-O8-H18 0°; hydrogen bond O8-H···N5 1.87 Å | 6.19 |
| 5 | C1-O2-C3-C4 179°; O2-C3-C4-N5 142°; C3-C4-C6-B7 89°; C4-C6-B7-O8 131°; C6-B7-O8-H18 -1°; hydrogen bond O9-H···O2 1.82 Å | 6.66 |

O=C(Nc1ccccc1)C1CCCC1

| conformer | shape | relative energy (kcal/mol) |
| --- | --- | --- |
| 1 | O1-C2-N3-C4 -1°; C2-N3-C4-C5 0°; O1-C2-C10-C11 -44° | 0.00 |
| 2 | O1-C2-N3-C4 6°; C2-N3-C4-C5 168°; O1-C2-C10-C11 20° | 0.20 |
| 3 | O1-C2-N3-C4 -3°; C2-N3-C4-C5 3°; O1-C2-C10-C11 -16° | 0.38 |
| 4 | O1-C2-N3-C4 0°; C2-N3-C4-C5 3°; O1-C2-C10-C11 105° | 1.61 |

CC[C@@H]1[C@@H](OC)[C@@H](OCc2ncccn2)C[C@H]1F

| conformer | shape | relative energy (kcal/mol) |
| --- | --- | --- |
| 1 | C1-C2-C3-C4 -177°; C3-C4-O5-C6 180°; C4-C7-O8-C9 -150°; C7-O8-C9-C10 -67°; O8-C9-C10-N11 97° | 0.00 |
| 2 | C1-C2-C3-C4 -71°; C3-C4-O5-C6 -79°; C4-C7-O8-C9 -53°; C7-O8-C9-C10 -57°; O8-C9-C10-N11 129° | 0.13 |
| 3 | C1-C2-C3-C4 53°; C3-C4-O5-C6 177°; C4-C7-O8-C9 -168°; C7-O8-C9-C10 75°; O8-C9-C10-N11 80° | 0.18 |
| 4 | C1-C2-C3-C4 -69°; C3-C4-O5-C6 -159°; C4-C7-O8-C9 -104°; C7-O8-C9-C10 68°; O8-C9-C10-N11 -94° | 0.19 |
| 5 | C1-C2-C3-C4 56°; C3-C4-O5-C6 -160°; C4-C7-O8-C9 -103°; C7-O8-C9-C10 74°; O8-C9-C10-N11 89° | 0.59 |

CC[C@@H]1[C@@H](OC)[C@H](OCc2ncccn2)C[C@@H]1F

| conformer | shape | relative energy (kcal/mol) |
| --- | --- | --- |
| 1 | C1-C2-C3-C4 -179°; C3-C4-O5-C6 -169°; C4-C7-O8-C9 168°; C7-O8-C9-C10 -70°; O8-C9-C10-N11 109° | 0.00 |
| 2 | C1-C2-C3-C4 -177°; C3-C4-O5-C6 -173°; C4-C7-O8-C9 151°; C7-O8-C9-C10 67°; O8-C9-C10-N11 80° | 0.52 |
| 3 | C1-C2-C3-C4 -178°; C3-C4-O5-C6 -170°; C4-C7-O8-C9 167°; C7-O8-C9-C10 -177°; O8-C9-C10-N11 78° | 0.76 |
| 4 | C1-C2-C3-C4 -69°; C3-C4-O5-C6 -174°; C4-C7-O8-C9 151°; C7-O8-C9-C10 67°; O8-C9-C10-N11 -96° | 1.60 |

CC[C@@H]1[C@H](OC)[C@@H](OCc2ncccn2)C[C@H]1F

| conformer | shape | relative energy (kcal/mol) |
| --- | --- | --- |
| 1 | C1-C2-C3-C4 -61°; C3-C4-O5-C6 165°; C4-C7-O8-C9 -159°; C7-O8-C9-C10 -70°; O8-C9-C10-N11 -71° | 0.00 |
| 2 | C1-C2-C3-C4 -62°; C3-C4-O5-C6 167°; C4-C7-O8-C9 -174°; C7-O8-C9-C10 173°; O8-C9-C10-N11 -84° | 0.24 |
| 3 | C1-C2-C3-C4 -172°; C3-C4-O5-C6 169°; C4-C7-O8-C9 -178°; C7-O8-C9-C10 61°; O8-C9-C10-N11 -112° | 0.49 |
| 4 | C1-C2-C3-C4 -171°; C3-C4-O5-C6 73°; C4-C7-O8-C9 -150°; C7-O8-C9-C10 -67°; O8-C9-C10-N11 99° | 0.88 |
| 5 | C1-C2-C3-C4 -89°; C3-C4-O5-C6 174°; C4-C7-O8-C9 -151°; C7-O8-C9-C10 -66°; O8-C9-C10-N11 96° | 1.42 |